# Computed conformers (gas phase, atoms numbered as in the SMILES, hydrogens last, machine-learned potential, ±0.004 eV)

## FC(F)(F)C/N=C/CCl

| conformer | shape | energy above the lowest (eV) |
| --- | --- | --- |
| 1 | F1-C2-C5-N6 179°; C2-C5-N6-C7 -121°; N6-C7-C8-Cl9 125° | 0.000 |
| 2 | F1-C2-C5-N6 180°; C2-C5-N6-C7 -126°; N6-C7-C8-Cl9 -128° | 0.011 |

## FC(F)(F)C/N=C\CCl

| conformer | shape | energy above the lowest (eV) |
| --- | --- | --- |
| 1 | F1-C2-C5-N6 -57°; C2-C5-N6-C7 -97°; N6-C7-C8-Cl9 -108° | 0.000 |
| 2 | F1-C2-C5-N6 -180°; C2-C5-N6-C7 175°; N6-C7-C8-Cl9 -104° | 0.005 |
| 3 | F1-C2-C5-N6 58°; C2-C5-N6-C7 105°; N6-C7-C8-Cl9 175° | 0.008 |

## COC(=O)[C@H]1NC(=O)[C@@H]1CO

| conformer | shape | energy above the lowest (eV) |
| --- | --- | --- |
| 1 | C1-O2-C3-O4 0°; O2-C3-C5-N6 -173°; C7-C9-C10-O11 -47°; C9-C10-O11-H20 73° | 0.000 |
| 2 | C1-O2-C3-O4 -1°; O2-C3-C5-N6 -177°; C7-C9-C10-O11 68°; C9-C10-O11-H20 -52° | 0.024 |
| 3 | C1-O2-C3-O4 0°; O2-C3-C5-N6 15°; C7-C9-C10-O11 -46°; C9-C10-O11-H20 74° | 0.029 |
| 4 | C1-O2-C3-O4 1°; O2-C3-C5-N6 10°; C7-C9-C10-O11 68°; C9-C10-O11-H20 -52° | 0.061 |
| 5 | C1-O2-C3-O4 -1°; O2-C3-C5-N6 -180°; C7-C9-C10-O11 -171°; C9-C10-O11-H20 -179° | 0.087 |

## OCc1ncc(Br)nn1

| conformer | shape | energy above the lowest (eV) |
| --- | --- | --- |
| 1 | H10-O1-C2-C3 1°; O1-C2-C3-N4 180°; hydrogen bond O1-H···N9 2.04 Å | 0.000 |
| 2 | H10-O1-C2-C3 -1°; O1-C2-C3-N4 1°; hydrogen bond O1-H···N4 2.05 Å | 0.039 |
| 3 | H10-O1-C2-C3 173°; O1-C2-C3-N4 -69° | 0.168 |

## CSC[C@H](C)CC(=O)O

| conformer | shape | energy above the lowest (eV) |
| --- | --- | --- |
| 1 | C1-S2-C3-C4 69°; S2-C3-C4-C5 177°; C3-C4-C6-C7 -84°; C4-C6-C7-O8 -35°; C6-C7-O9-H21 178° | 0.000 |
| 2 | C1-S2-C3-C4 97°; S2-C3-C4-C5 66°; C3-C4-C6-C7 -63°; C4-C6-C7-O8 -12°; C6-C7-O9-H21 178° | 0.033 |
| 3 | C1-S2-C3-C4 66°; S2-C3-C4-C5 179°; C3-C4-C6-C7 60°; C4-C6-C7-O8 -3°; C6-C7-O9-H21 179° | 0.046 |
| 4 | C1-S2-C3-C4 -180°; S2-C3-C4-C5 -171°; C3-C4-C6-C7 -169°; C4-C6-C7-O8 16°; C6-C7-O9-H21 -177° | 0.050 |
| 5 | C1-S2-C3-C4 177°; S2-C3-C4-C5 65°; C3-C4-C6-C7 -63°; C4-C6-C7-O8 -11°; C6-C7-O9-H21 179° | 0.051 |

## c1ccc(Oc2ccc(C3CCC3)cc2)cc1

| conformer | shape | energy above the lowest (eV) |
| --- | --- | --- |
| 1 | C3-C4-O5-C6 -147°; C4-O5-C6-C7 -139°; C8-C9-C10-C11 -124° | 0.000 |
| 2 | C3-C4-O5-C6 -8°; C4-O5-C6-C7 106°; C8-C9-C10-C11 128° | 0.003 |
| 3 | C3-C4-O5-C6 143°; C4-O5-C6-C7 -42°; C8-C9-C10-C11 32° | 0.010 |
| 4 | C3-C4-O5-C6 175°; C4-O5-C6-C7 -85°; C8-C9-C10-C11 -39° | 0.011 |
| 5 | C3-C4-O5-C6 -82°; C4-O5-C6-C7 174°; C8-C9-C10-C11 144° | 0.023 |